Conformers (calculated, gas phase, atoms numbered as in the SMILES, hydrogens last, machine-learned potential, ±0.1 kcal/mol):

**C[C@@]1(Br)CC[C@H](S(=O)(=O)c2cncc(OC(F)(F)F)n2)C1**

{"conformer": "1", "shape": "C5-C6-S7-O8 44°; C6-S7-C10-C11 99°; C13-C14-O15-C16 -178°; C14-O15-C16-F17 61°", "energy_above_the_lowest_kcal_per_mol": 0.00}
{"conformer": "2", "shape": "C5-C6-S7-O8 73°; C6-S7-C10-C11 138°; C13-C14-O15-C16 -174°; C14-O15-C16-F17 177°", "energy_above_the_lowest_kcal_per_mol": 0.80}
{"conformer": "3", "shape": "C5-C6-S7-O8 -70°; C6-S7-C10-C11 -117°; C13-C14-O15-C16 177°; C14-O15-C16-F17 -179°", "energy_above_the_lowest_kcal_per_mol": 1.82}
{"conformer": "4", "shape": "C5-C6-S7-O8 -62°; C6-S7-C10-C11 135°; C13-C14-O15-C16 1°; C14-O15-C16-F17 61°", "energy_above_the_lowest_kcal_per_mol": 2.97}

**C[C@@]1(Br)CCN(CO)[C@H]1Cl**

{"conformer": "1", "shape": "C5-N6-C7-O8 60°; N6-C7-O8-H20 60°", "energy_above_the_lowest_kcal_per_mol": 0.00}
{"conformer": "2", "shape": "C5-N6-C7-O8 -159°; N6-C7-O8-H20 55°", "energy_above_the_lowest_kcal_per_mol": 2.58}
{"conformer": "3", "shape": "C5-N6-C7-O8 -93°; N6-C7-O8-H20 51°", "energy_above_the_lowest_kcal_per_mol": 3.47}
{"conformer": "4", "shape": "C5-N6-C7-O8 180°; N6-C7-O8-H20 -84°", "energy_above_the_lowest_kcal_per_mol": 3.54}
{"conformer": "5", "shape": "C5-N6-C7-O8 -65°; N6-C7-O8-H20 152°", "energy_above_the_lowest_kcal_per_mol": 4.66}

**C[C@@]1(Br)COCN(C(=O)Oc2nnns2)[C@@H]1N**

{"conformer": "1", "shape": "C6-N7-C8-O9 169°; N7-C8-O10-C11 -179°; C8-O10-C11-N12 -180°; N7-C16-N17-H26 69°", "energy_above_the_lowest_kcal_per_mol": 0.00}
{"conformer": "2", "shape": "C6-N7-C8-O9 -10°; N7-C8-O10-C11 178°; C8-O10-C11-N12 -180°; N7-C16-N17-H26 68°", "energy_above_the_lowest_kcal_per_mol": 0.17}
{"conformer": "3", "shape": "C6-N7-C8-O9 -168°; N7-C8-O10-C11 179°; C8-O10-C11-N12 -180°; N7-C16-N17-H26 -58°; hydrogen bond N17-H···O9 2.25 Å", "energy_above_the_lowest_kcal_per_mol": 2.53}

**C[C@@]1(Br)N[C@H]1C(F)(F)F**

{"conformer": "1", "shape": "N4-C5-C6-F7 -90°", "energy_above_the_lowest_kcal_per_mol": 0.00}
{"conformer": "2", "shape": "N4-C5-C6-F7 -103°", "energy_above_the_lowest_kcal_per_mol": 1.74}

**C[C@@]1(Br)c2c(S)cnc(C(=O)Oc3ccccn3)c2C[C@@H]1N**

{"conformer": "1", "shape": "C4-C5-S6-H26 -176°; N8-C9-C10-O11 -175°; C9-C10-O12-C13 -174°; C10-O12-C13-C14 -110°; C20-C21-N22-H35 65°", "energy_above_the_lowest_kcal_per_mol": 0.00}
{"conformer": "2", "shape": "C4-C5-S6-H26 -37°; N8-C9-C10-O11 -167°; C9-C10-O12-C13 175°; C10-O12-C13-C14 101°; C20-C21-N22-H35 -53°", "energy_above_the_lowest_kcal_per_mol": 0.10}
{"conformer": "3", "shape": "C4-C5-S6-H26 -176°; N8-C9-C10-O11 -174°; C9-C10-O12-C13 -179°; C10-O12-C13-C14 -72°; C20-C21-N22-H35 -67°", "energy_above_the_lowest_kcal_per_mol": 0.28}
{"conformer": "4", "shape": "C4-C5-S6-H26 -41°; N8-C9-C10-O11 143°; C9-C10-O12-C13 -38°; C10-O12-C13-C14 149°; C20-C21-N22-H35 173°", "energy_above_the_lowest_kcal_per_mol": 0.46}
{"conformer": "5", "shape": "C4-C5-S6-H26 -176°; N8-C9-C10-O11 20°; C9-C10-O12-C13 180°; C10-O12-C13-C14 57°; C20-C21-N22-H35 -68°", "energy_above_the_lowest_kcal_per_mol": 1.47}

**C[C@@]1(Br)c2c(S)cnc(C(=O)Oc3ccccn3)c2C[C@H]1N**

{"conformer": "1", "shape": "C4-C5-S6-H26 166°; N8-C9-C10-O11 166°; C9-C10-O12-C13 -174°; C10-O12-C13-C14 -106°; C20-C21-N22-H35 -177°", "energy_above_the_lowest_kcal_per_mol": 0.00}
{"conformer": "2", "shape": "C4-C5-S6-H26 -24°; N8-C9-C10-O11 148°; C9-C10-O12-C13 -40°; C10-O12-C13-C14 149°; C20-C21-N22-H35 62°", "energy_above_the_lowest_kcal_per_mol": 0.09}
{"conformer": "3", "shape": "C4-C5-S6-H26 -21°; N8-C9-C10-O11 151°; C9-C10-O12-C13 -43°; C10-O12-C13-C14 150°; C20-C21-N22-H35 -169°", "energy_above_the_lowest_kcal_per_mol": 0.30}
{"conformer": "4", "shape": "C4-C5-S6-H26 -176°; N8-C9-C10-O11 -172°; C9-C10-O12-C13 -173°; C10-O12-C13-C14 -108°; C20-C21-N22-H35 54°", "energy_above_the_lowest_kcal_per_mol": 0.76}
{"conformer": "5", "shape": "C4-C5-S6-H26 -23°; N8-C9-C10-O11 163°; C9-C10-O12-C13 -173°; C10-O12-C13-C14 -110°; C20-C21-N22-H35 -81°", "energy_above_the_lowest_kcal_per_mol": 1.14}